**Geometry and vibrations, computed (isolated molecules, Å, at the energy minimum)**

O/C(=C\c1cnnnc1)[C@@]12CCC[C@@H]1CC2, C12H15N3O

Harmonic vibrations (cm^-1): 29, 45, 70, 86, 113, 179, 212, 216, 252, 283, 310, 350, 356, 377, 393, 480, 519, 561, 590, 611, 672, 677, 746, 764, 783, 819, 827, 841, 857, 869, 892, 920, 942, 956, 960, 975, 981, 990, 996, 1025, 1058, 1071, 1079, 1090, 1150, 1154, 1184, 1206, 1212, 1231, 1242, 1254, 1263, 1270, 1286, 1292, 1321, 1330, 1336, 1356, 1364, 1396, 1401, 1413, 1478, 1490, 1494, 1498, 1515, 1552, 1608, 1726, 3020, 3035, 3051, 3066, 3072, 3079, 3092, 3099, 3113, 3122, 3140, 3170, 3198, 3243, 3814
Zero-point energy: 677 kJ/mol
Entropy at 298.15 K (vibrations below 60 cm^-1 counted as 60): 489.7 J/(mol K)
Rotational constants (GHz): 1.572, 0.247, 0.233

31
O/C(=C\c1cnnnc1)[C@@]12CCC[C@@H]1CC2 C12H15N3O
H 0.3579 0.2604 2.0130
C 2.1191 2.3988 -0.1991
H 3.2820 0.1121 -1.6640
H 2.1291 -0.7609 0.9657
H 3.8668 1.2781 0.5420
H -3.5327 -2.0041 -1.5605
H 2.5196 2.3711 -1.2143
C -1.5303 -0.7683 -0.2579
H 2.2717 3.4049 0.1861
N -4.1580 -2.0266 2.1239
C 2.1028 0.0293 0.2158
C -3.0440 -1.4338 1.6876
C 2.4649 -0.4467 -1.2099
C -2.7102 -1.3727 0.3356
O -0.4911 -0.0906 1.7301
H 0.0640 2.4258 -1.0073
C 2.7839 1.3195 0.6584
N -4.7599 -2.5674 -0.0297
H 1.0272 0.7012 -2.4889
C -3.6579 -1.9809 -0.4848
N -4.9991 -2.5872 1.2742
C 1.0555 -0.0683 -1.7186
C 0.6474 1.9818 -0.2011
H 2.5747 1.5154 1.7143
H -2.4203 -1.0044 2.4541
H 2.6900 -1.5076 -1.2781
H 0.4729 -0.9217 -2.0542
H 0.1830 2.2765 0.7436
C 0.6723 0.4456 -0.3100
H -1.4847 -0.7961 -1.3370
C -0.4964 -0.1831 0.3710

O/C(=C\c1cnnnc1)[C@@]12CCC[C@H]1CC2, C12H15N3O

Harmonic vibrations (cm^-1): 32, 48, 84, 103, 127, 174, 190, 258, 280, 305, 313, 318, 362, 379, 382, 500, 520, 565, 589, 632, 670, 675, 712, 756, 783, 798, 823, 847, 862, 874, 885, 908, 924, 941, 942, 958, 981, 994, 1028, 1039, 1072, 1080, 1088, 1111, 1137, 1152, 1188, 1199, 1212, 1214, 1239, 1242, 1254, 1258, 1269, 1294, 1310, 1317, 1328, 1358, 1388, 1399, 1413, 1446, 1484, 1489, 1504, 1506, 1522, 1552, 1607, 1722, 2989, 3053, 3067, 3072, 3084, 3094, 3099, 3118, 3131, 3138, 3157, 3168, 3219, 3247, 3820
Zero-point energy: 678 kJ/mol
Entropy at 298.15 K (vibrations below 60 cm^-1 counted as 60): 484.4 J/(mol K)
Rotational constants (GHz): 1.152, 0.295, 0.286

31
O/C(=C\c1cnnnc1)[C@@]12CCC[C@H]1CC2 C12H15N3O
H 1.5054 -1.9470 -1.1830
C -0.1175 -0.0281 2.5328
C 0.7567 -2.1709 0.8580
H 0.4276 1.8508 1.5193
H 1.4803 1.5504 2.9221
C 1.5995 -0.0396 1.3167
H 0.0169 -2.8418 0.4208
H 2.1610 0.2466 -0.7986
C -0.6940 -0.2917 0.1356
H -1.1596 0.2595 2.6540
H 2.7126 -2.5617 -0.0718
N -1.9220 2.7182 -3.5321
C 2.3929 -0.3735 0.0623
H 0.4003 1.2462 -0.7132
C -1.4804 1.1715 -1.7493
C -0.5349 0.7098 -0.7463
C -2.7547 0.6725 -2.0146
C -1.1302 2.2326 -2.5819
O -1.8689 -0.9852 0.1497
H 1.1601 -2.6457 1.7521
C 0.9037 1.0867 2.1267
C 0.2717 -0.7573 1.1931
H 3.4683 -0.3343 0.2223
H -3.1799 -0.1470 -1.4596
N -3.1199 2.1823 -3.7214
H -1.8186 -1.6617 0.8303
N -3.5347 1.1754 -2.9751
H 0.2246 -0.5804 3.4069
H -0.1680 2.7217 -2.4885
H 2.1050 -0.6097 2.1052
C 1.8968 -1.8487 -0.1723